# Computed geometry (isolated molecules, Å, at the energy minimum)

## CC(C)(C)c1ccc(-c2ccc(N)cc2)[nH]1, C14H18N2

Rotational constants (GHz): 1.556, 0.226, 0.208

34
CC(C)(C)c1ccc(-c2ccc(N)cc2)[nH]1
H -2.865 -1.505 -5.766
C -2.558 -0.313 -3.489
H 2.816 1.341 0.858
C 2.260 -0.688 2.638
N -1.897 -1.517 -5.492
H 1.597 -1.415 3.107
H 2.133 1.273 4.514
H 0.149 -2.281 -3.973
H 0.554 0.485 4.430
C 0.311 0.544 1.712
C 2.524 1.671 1.856
H 0.740 2.153 3.877
C -1.678 -1.169 -4.155
H 0.566 -1.613 -1.659
H -1.378 1.133 2.968
H -1.456 -2.379 -5.768
C -0.543 -1.613 -3.477
H -2.858 0.555 0.777
C -2.305 0.089 -2.188
C -1.173 -0.353 -1.498
C 1.570 0.675 2.523
C -0.303 -1.216 -2.169
H 3.434 1.776 2.449
H 2.545 -1.075 1.658
H 3.166 -0.604 3.239
C 1.223 1.177 3.921
H -2.988 0.772 -1.701
C -1.008 0.791 2.017
H 1.177 -0.070 -0.116
N 0.341 0.101 0.411
C -0.925 0.075 -0.125
H 2.056 2.651 1.763
H -3.438 0.052 -4.004
C -1.786 0.498 0.864

## CC(C)(C)c1ccc(-c2ccco2)[nH]1, C12H15NO

Rotational constants (GHz): 1.787, 0.357, 0.318

29
CC(C)(C)c1ccc(-c2ccco2)[nH]1
C 1.895 2.576 1.209
C 1.759 1.186 0.597
H 1.888 0.157 2.504
H 1.463 3.334 0.556
C 2.395 0.158 1.540
O -1.316 -2.547 -1.197
C 2.489 1.158 -0.750
C -2.130 -1.537 -0.770
H -4.288 -1.269 -0.719
H 2.949 2.812 1.357
H -2.996 1.066 0.368
H 2.439 0.172 -1.213
C -3.428 -3.179 -1.551
C 0.304 0.866 0.399
C -1.466 -0.379 -0.227
H -0.871 2.565 1.118
H 2.340 -0.850 1.128
C -0.839 1.583 0.679
C -3.434 -1.874 -0.965
C -2.128 -3.538 -1.669
H -1.630 -4.412 -2.045
N -0.097 -0.324 -0.152
H 3.448 0.396 1.701
H 0.505 -1.064 -0.464
H 2.049 1.877 -1.440
H 3.542 1.408 -0.613
H -4.277 -3.770 -1.843
C -1.956 0.801 0.286
H 1.395 2.629 2.176

## CC(C)(C)c1ccc(CCl)[nH]1, C9H14ClN

Rotational constants (GHz): 1.830, 0.505, 0.446

25
CC(C)(C)c1ccc(CCl)[nH]1
H 0.926 1.253 -2.850
H 1.026 -1.554 -1.550
C -0.244 0.213 -1.356
H 2.210 0.052 3.320
H -1.831 1.680 -1.544
C -1.389 0.353 1.005
H -1.496 0.161 3.238
H 0.148 -1.123 -3.016
H 1.622 -0.551 0.551
C 0.856 1.199 -1.763
H -2.377 0.669 0.722
H 0.873 -0.641 4.257
H 1.831 0.893 -1.382
H -2.381 0.004 -1.665
N 0.739 -0.235 0.909
H -0.702 -1.886 -1.663
C -1.576 0.691 -1.924
C 0.077 -1.172 -1.928
H 0.641 2.195 -1.379
H -1.514 0.748 -3.011
C -0.931 0.085 2.325
C 1.360 -0.625 3.289
C -0.339 0.134 0.142
C 0.389 -0.280 2.234
Cl 2.081 -2.263 3.036